## Conformers of C#CC/C=C\C(F)(F)F (computed, isolated molecules, atoms numbered as in the SMILES, hydrogens last, ±0.1 kcal/mol)

conformer: shape | energy above the lowest (kcal/mol)
1: C2-C3-C4-C5 132°; C4-C5-C6-F7 177° | 0.00
2: C2-C3-C4-C5 -126°; C4-C5-C6-F7 -60° | 0.02